Calculated enthalpies of isomers (gas phase, 298.15 K)

**C5H6N4O (±0.02 eV)**

isomer: relative enthalpy (eV)
NC(=O)c1cc(N)cnn1: 1.168
CC(=O)Nc1ncncn1: 0.447
NNC#Cc1cnoc1N: 5.136
Cn1c(C#N)cnc1NO: 2.994
N#Cc1n[nH]c(CCO)n1: 1.642
Nc1ncncc1/C=N/O: 2.160
NNc1cncc(C=O)n1: 2.424
C=Cc1cnnn1/C=N/O: 4.432
NC(=O)/C=C\c1nnc[nH]1: 1.152
CC(=O)Nc1nccnn1: 1.725
c1nnnc2c1OCNC2: 3.342
NC(=O)c1cncnc1N: 0.000

**C10H7ClOS (±0.02 eV)**

Clc1ccc(Oc2ccccc2)s1: 0.440
Sc1ccc(-c2ccc(Cl)cc2)o1: 0.000

**C11H15N3O (±0.011 eV)**

c1nnnc2c1O[C@@H]1CCCCCC[C@@H]21: 0.000
c1nnnc2c1O[C@@H]1CCCCCC[C@H]21: 0.014

**C12H20N2O2 (±0.011 eV)**

CC(=O)[C@@H]1CC[C@@]2(/C=N/O)NCCC[C@@H]2C1: 0.000
CC(=O)[C@@H]1CC[C@@]2(/C=N\O)NCCC[C@@H]2C1: 0.026
CC(=O)[C@@H]1CC[C@]2(/C=N/O)NCCC[C@H]2C1: 0.018
CC(=O)[C@@H]1CC[C@@]2(/C=N\O)NCCC[C@H]2C1: 0.032

**C9H15ClN6O2S2 (±0.013 eV)**

C[C@@H](c1c(NN)nnnc1S(N)(=O)=O)[C@@H]1CC[C@@H](Cl)S1: 0.064
C[C@@H](c1c(NN)nnnc1S(N)(=O)=O)[C@H]1CC[C@@H](Cl)S1: 0.059
C[C@@H](c1c(NN)nnnc1S(N)(=O)=O)[C@H]1CC[C@H](Cl)S1: 0.005
C[C@@H](c1c(NN)nnnc1S(N)(=O)=O)[C@@H]1CC[C@H](Cl)S1: 0.000

**C16H14O2 (±0.012 eV)**

CC(=O)Oc1cccc(/C=C\c2ccccc2)c1: 0.090
CC(=O)Oc1cccc(/C=C/c2ccccc2)c1: 0.000

**C19H17NOS (±0.04 eV)**

O=C(Cc1csc2c1CCNC2)c1ccc2ccccc2c1: 0.000
O[C@@H](c1ccccc1)c1cccc2c1[C@@H](Cc1cscn1)C2: 0.968

**C10H17NOS (±0.01 eV)**

C1C[C@@H]2[C@@H]3CCOC[C@@H]3S[C@@H]2CN1: 0.232
C1C[C@@H]2[C@@H]3CCOC[C@H]3S[C@H]2CN1: 0.296
C1C[C@@H]2[C@@H]3CCOC[C@@H]3S[C@H]2CN1: 0.124
C1C[C@@H]2[C@H]3CCOC[C@@H]3S[C@@H]2CN1: 0.000